Computed vibrations (isolated molecules, harmonic):

COC(=O)c1ccccc1NC(C)=O, C10H11NO3:

Harmonic vibrations (cm^-1): 30, 34, 77, 82, 110, 134, 169, 183, 211, 278, 290, 321, 386, 416, 440, 500, 535, 556, 605, 664, 700, 716, 772, 778, 822, 840, 859, 906, 974, 986, 1006, 1014, 1027, 1059, 1071, 1120, 1169, 1182, 1186, 1225, 1260, 1274, 1300, 1333, 1353, 1407, 1477, 1480, 1488, 1497, 1498, 1504, 1508, 1576, 1640, 1653, 1736, 1761, 3057, 3068, 3135, 3152, 3159, 3183, 3190, 3208, 3230, 3260, 3509
Zero-point energy: 124.8 kcal/mol
Entropy at 298.15 K (vibrations below 60 cm^-1 counted as 60): 484.2 J/(mol K)
Rotational constants (GHz): 0.913, 0.547, 0.344

CCc1ccccc1CC1CCCC1, C14H20:

Harmonic vibrations (cm^-1): 30, 49, 58, 74, 86, 125, 176, 199, 228, 275, 329, 344, 414, 418, 466, 522, 568, 584, 615, 625, 738, 761, 769, 784, 793, 820, 849, 872, 890, 902, 916, 961, 973, 978, 985, 996, 997, 1048, 1054, 1070, 1089, 1094, 1117, 1139, 1169, 1175, 1207, 1212, 1225, 1243, 1252, 1274, 1275, 1296, 1312, 1326, 1333, 1340, 1344, 1349, 1358, 1369, 1397, 1412, 1484, 1488, 1490, 1499, 1500, 1502, 1507, 1518, 1524, 1530, 1626, 1653, 3003, 3018, 3028, 3034, 3036, 3049, 3051, 3064, 3075, 3084, 3091, 3097, 3102, 3114, 3115, 3119, 3163, 3167, 3188, 3203
Zero-point energy: 192.7 kcal/mol
Entropy at 298.15 K (vibrations below 60 cm^-1 counted as 60): 489.9 J/(mol K)
Rotational constants (GHz): 1.089, 0.430, 0.345

C=CC/C(CC1CCC1)=N/O, C9H15NO:

Harmonic vibrations (cm^-1): 32, 58, 68, 93, 111, 166, 201, 267, 319, 346, 377, 415, 418, 427, 555, 568, 645, 739, 773, 803, 846, 893, 912, 922, 935, 937, 939, 968, 986, 994, 1024, 1050, 1114, 1129, 1139, 1197, 1213, 1239, 1258, 1263, 1266, 1275, 1281, 1306, 1315, 1325, 1343, 1386, 1409, 1456, 1477, 1482, 1488, 1492, 1518, 1689, 1708, 3040, 3043, 3044, 3050, 3069, 3072, 3100, 3101, 3111, 3115, 3132, 3140, 3155, 3236, 3847
Zero-point energy: 142.7 kcal/mol
Entropy at 298.15 K (vibrations below 60 cm^-1 counted as 60): 453.5 J/(mol K)
Rotational constants (GHz): 1.277, 0.759, 0.544

C=CC/C(CC1CCC1)=N\O, C9H15NO:

Harmonic vibrations (cm^-1): 46, 62, 77, 98, 113, 164, 208, 272, 296, 337, 380, 402, 428, 434, 568, 615, 648, 659, 773, 792, 870, 888, 911, 926, 933, 938, 955, 964, 971, 990, 1029, 1065, 1095, 1128, 1146, 1201, 1213, 1229, 1256, 1259, 1265, 1272, 1287, 1292, 1316, 1333, 1336, 1390, 1414, 1457, 1476, 1481, 1484, 1491, 1518, 1688, 1706, 3022, 3047, 3050, 3052, 3059, 3068, 3091, 3101, 3112, 3118, 3132, 3140, 3177, 3234, 3848
Zero-point energy: 142.7 kcal/mol
Entropy at 298.15 K (vibrations below 60 cm^-1 counted as 60): 451.1 J/(mol K)
Rotational constants (GHz): 1.518, 0.726, 0.590

CP(C)CC[C@H](F)Cl, C5H11ClFP:

Harmonic vibrations (cm^-1): 36, 59, 92, 133, 189, 202, 210, 226, 272, 293, 378, 399, 491, 679, 725, 730, 745, 821, 834, 868, 891, 942, 966, 1034, 1061, 1128, 1191, 1219, 1295, 1316, 1319, 1333, 1366, 1403, 1462, 1468, 1472, 1477, 1482, 1486, 3022, 3024, 3026, 3057, 3075, 3104, 3113, 3114, 3120, 3128, 3128
Zero-point energy: 96.6 kcal/mol
Entropy at 298.15 K (vibrations below 60 cm^-1 counted as 60): 432.8 J/(mol K)
Rotational constants (GHz): 3.204, 0.517, 0.499